Calculated electron affinities of radicals (isolated molecules, 298.15 K, machine-learned potential, ±3 kJ/mol):

radical: anion, electron affinity (kJ/mol)
CCC1=C[N]C(C)=C1: CCc1c[n-]c(C)c1, 186.9
CCC1=C[N]C(OC(F)(F)F)=N1: CCc1c[n-]c(OC(F)(F)F)n1, 273.7
CCc1cc(C#CC2CCCC3CCCCC23)nc([O])n1: CCc1cc(C#CC2CCCC3CCCCC23)nc([O-])n1, 316.8
CCc1cc(C=CC2CO2)cc(OC(=O)C2=N[N]C=C2)c1: CCc1cc(C=CC2CO2)cc(OC(=O)c2cc[n-]n2)c1, 362.7